Computed isomers (isolated molecules, 298.15 K)

C12H12S2 (±0.03 eV):

isomer,ΔH relative to the lowest isomer listed (eV)
CSc1ccc2cccc(SC)c2c1,0.000
CSc1ccc(-c2ccc(C)cc2)s1,0.222
CSc1cscc1Cc1ccccc1,0.340
c1ccc(CSCc2cccs2)cc1,0.390
CSc1cccc(Cc2cccs2)c1,0.396
CSc1ccc(Cc2ccccc2)s1,0.430
CS[C@@H](c1ccccc1)c1cccs1,0.472
c1csc(-c2ccc(C3CCC3)s2)c1,1.215

C8H6N4O (±0.01 eV):

isomer,ΔH relative to the lowest isomer listed (eV)
O/N=C/c1ccnc2ncncc12,0.000
O/N=C\c1ccnc2ncncc12,0.103

C8H10OS (±0.009 eV):

isomer,ΔH relative to the lowest isomer listed (eV)
C=C/C=C(\S)C(=O)C1CC1,0.000
C=C/C=C(/S)C(=O)C1CC1,0.198

C10H12S (±0.009 eV):

isomer,ΔH relative to the lowest isomer listed (eV)
C=CC/C=C/Cc1cccs1,0.000
C=CC/C=C\Cc1cccs1,0.052

C17H24N4O2S (±0.015 eV):

isomer,ΔH relative to the lowest isomer listed (eV)
CN(C)[C@@]1(S(C)(=O)=O)CCC[C@H](/C=N/c2ccc3cn[nH]c3c2)C1,0.000
CN(C)[C@@]1(S(C)(=O)=O)CCC[C@H](/C=N\c2ccc3cn[nH]c3c2)C1,0.050
CN(C)[C@@]1(S(C)(=O)=O)CCC[C@@H](/C=N/c2ccc3cn[nH]c3c2)C1,0.071
CN(C)[C@@]1(S(C)(=O)=O)CCC[C@@H](/C=N\c2ccc3cn[nH]c3c2)C1,0.154

C5H8N2O4S (±0.02 eV):

isomer,ΔH relative to the lowest isomer listed (eV)
NS(=O)(=O)c1cc(CCO)no1,0.000
CCOc1cc(S(N)(=O)=O)no1,0.156
CS(=O)(=O)c1onnc1CCO,0.537
CCOCS(=O)(=O)c1cnon1,1.750

C18H14N2O4 (±0.04 eV):

isomer,ΔH relative to the lowest isomer listed (eV)
Nc1ccccc1OC(=O)c1cccc(OC(=O)c2ccc[nH]2)c1,0.000
O=C(CC1CC1)c1nc(OC(=O)c2nccc3ccccc23)co1,1.902

C11H18N4O8 (±0.014 eV):

isomer,ΔH relative to the lowest isomer listed (eV)
COC(=O)[C@@H]1[C@@H](NN)[C@@H](O)CN[C@@H]1OC(=O)[C@@H]1[C@@H](O)[C@H]1[N+](=O)[O-],0.000
COC(=O)[C@@H]1[C@@H](NN)[C@H](O)CN[C@@H]1OC(=O)[C@H]1[C@H](O)[C@@H]1[N+](=O)[O-],0.095
COC(=O)[C@@H]1[C@@H](NN)[C@H](O)CN[C@H]1OC(=O)[C@@H]1[C@H](O)[C@H]1[N+](=O)[O-],0.135
COC(=O)[C@@H]1[C@@H](NN)[C@@H](O)CN[C@H]1OC(=O)[C@H]1[C@H](O)[C@H]1[N+](=O)[O-],0.211